**Reaction enthalpies from bond strengths, calculated (isolated molecules, 298.15 K, bond dissociation enthalpies in kcal/mol, ±0.5 kcal/mol)**

CB(C)COc1ccccc1 + C -> Cc1ccccc1 + CB(C)CO; broken C-O in CB(C)COc1ccccc1 97.5, C-H in C 104.7; formed C-C in Cc1ccccc1 103.0, O-H in CB(C)CO 99.9; ΔH 202.2 - 202.9 = -0.7 kcal/mol

CB(C)C[N+](=O)[O-] + N -> NC[N+](=O)[O-] + CBC; broken C-B in CB(C)C[N+](=O)[O-] 105.3, N-H in N 107.2; formed C-N in NC[N+](=O)[O-] 89.0, B-H in CBC 103.8; ΔH 212.5 - 192.8 = 19.7 kcal/mol

CB(C)Cc1ccc(Cl)cc1 + Br -> CB(C)CBr + Clc1ccccc1; broken C-C in CB(C)Cc1ccc(Cl)cc1 97.6, Br-H in Br 87.2; formed C-Br in CB(C)CBr 65.4, C-H in Clc1ccccc1 113.4; ΔH 184.8 - 178.8 = 6.0 kcal/mol

CB(C)Cc1cccs1 + Cl -> CB(C)Cc1cc(Cl)cs1 + [H][H]; broken C-H in CB(C)Cc1cccs1 115.0, Cl-H in Cl 103.0; formed C-Cl in CB(C)Cc1cc(Cl)cs1 98.0, H-H in [H][H] 104.1; ΔH 218.0 - 202.1 = 15.9 kcal/mol

CB(C)Cc1ccncc1 + BrBr -> Brc1ccncc1 + CB(C)CBr; broken C-C in CB(C)Cc1ccncc1 97.3, Br-Br in BrBr 46.0; formed C-Br in Brc1ccncc1 81.0, C-Br in CB(C)CBr 65.4; ΔH 143.3 - 146.4 = -3.1 kcal/mol